Enthalpies of isomers, calculated (gas phase, 298.15 K):

C11H12N8O (±4 kJ/mol):

isomer,relative enthalpy (kJ/mol)
CC(=O)Nc1cc2cc(NCc3nn[nH]n3)ncc2[nH]1,0
C=CN(C)c1cc(N)ccc1/N=N/C(=O)c1nn[nH]n1,287
c1cc2nnc(NOCCCc3cnn[nH]3)nc2cn1,296

C15H13ClO (±3 kJ/mol):

isomer,relative enthalpy (kJ/mol)
Clc1ccc(/C=C/[C@H]2C[C@H]2c2ccco2)cc1,189
O=C(CCc1ccccc1)c1cccc(Cl)c1,0
O[C@H](/C=C/c1ccc(Cl)cc1)c1ccccc1,62
O=C(Cc1ccccc1)Cc1ccc(Cl)cc1,1

C6H10FNO (±0.8 kJ/mol):

isomer,relative enthalpy (kJ/mol)
CC(=O)NC/C=C\CF,5
CC(=O)NC/C=C/CF,0

C15H15NO (±1.1 kJ/mol):

isomer,relative enthalpy (kJ/mol)
c1ccc(C[C@H]2N[C@H]2Oc2ccccc2)cc1,3
c1ccc(C[C@H]2N[C@@H]2Oc2ccccc2)cc1,0

C8H13NS (±0.8 kJ/mol):

isomer,relative enthalpy (kJ/mol)
C1C[C@H]2C[C@H]3S[C@H]3[C@H]2CN1,0
C1C[C@H]2C[C@H]3S[C@H]3[C@@H]2CN1,14

C6H6O6 (±2 kJ/mol):

isomer,relative enthalpy (kJ/mol)
O=C(O)C(=O)CCC(=O)C(=O)O,12
COC(=O)C(=O)CC(=O)C(=O)O,64
CC(=O)OC(=O)CC(=O)C(=O)O,0

C5H9NO (±0.7 kJ/mol):

isomer,relative enthalpy (kJ/mol)
C=C/C=N/COC,0
C=C/C=N\COC,15

C7H10O3S (±0.9 kJ/mol):

isomer,relative enthalpy (kJ/mol)
C#CC/C=C/OCS(C)(=O)=O,2
C#CC/C=C\OCS(C)(=O)=O,0